## Bonds broken and formed, calculated (isolated molecules, 298.15 K, bond dissociation enthalpies in kcal/mol, ±0.5 kcal/mol)

CC(=O)Nc1cnsc1 + C (methane) -> CNC(C)=O (N-methylacetamide) + c1cnsc1
Broken: N-C in CC(=O)Nc1cnsc1 112.3, C-H in C (methane) 104.7
Formed: N-C in CNC(C)=O (N-methylacetamide) 94.3, C-H in c1cnsc1 116.6
ΔH = 217.0 - 210.9 = 6.1 kcal/mol

CC#CC[N+](=O)[O-] + BrBr (bromine) -> CC#CBr + O=[N+]([O-])CBr
Broken: C-C in CC#CC[N+](=O)[O-] 120.6, Br-Br in BrBr (bromine) 46.0
Formed: C-Br in CC#CBr 95.5, C-Br in O=[N+]([O-])CBr 63.4
ΔH = 166.6 - 158.9 = 7.7 kcal/mol